Calculated isomers (isolated molecules, 298.15 K)

**C9H19N3OSi (±0.6 kcal/mol)**

isomer: ΔH relative to the lowest isomer listed (kcal/mol)
- Cc1ncnn1[C@](C)(O)C[Si](C)(C)C: 0.0
- C[C@H](CN)[Si](C)(C)c1ncc(CO)[nH]1: 6.0
- C[C@H](CCN)C[Si](C)(C)c1cnno1: 44.5

**C16H11N5O (±0.9 kcal/mol)**

- N#Cc1ncnc(N)c1CC(=O)c1cc2ccccc2cn1: 0.0
- O=C(Cc1nnc[nH]1)c1cnc2c(c1)ncc1ccccc12: 6.3
- O=C(Nc1cccc2cc[nH]c12)c1cccc2ncnnc12: 13.8
- c1ccc2c(c1)ncc1cnnc(OCc3ccncn3)c12: 31.7

**C9H17BO4 (±0.2 kcal/mol)**

- C[C@]12CC[C@@H](CO)O[C@H]1C[C@H]2B(O)O: 0.0
- C[C@]12CC[C@H](CO)O[C@H]1C[C@@H]2B(O)O: 4.3
- C[C@]12CC[C@H](CO)O[C@@H]1C[C@H]2B(O)O: 10.5
- C[C@]12CC[C@H](CO)O[C@@H]1C[C@@H]2B(O)O: 12.0

**C7H10F2N4O (±0.2 kcal/mol)**

- CO[C@]1(C(F)F)Nc2n[nH]cc2[C@H]1N: 0.0
- CO[C@]1(C(F)F)Nc2n[nH]cc2[C@@H]1N: 0.1

**C6H11NO2 (±0.4 kcal/mol)**

- C=CCOCNC(C)=O: 0.0
- NC(=O)COCC1CC1: 4.7
- CCOCOCCC#N: 8.4
- CCCOCOCC#N: 13.0
- COCCOCCC#N: 17.5

**C14H22N2OS (±0.3 kcal/mol)**

- CO[C@H]1CCN[C@@H]1C#C[C@]12CCNC[C@H]1SCC2: 0.0
- CO[C@H]1CCN[C@H]1C#C[C@]12CCNC[C@H]1SCC2: 0.4
- CO[C@H]1CCN[C@H]1C#C[C@@]12CCNC[C@@H]1SCC2: 0.9
- CO[C@H]1CCN[C@@H]1C#C[C@]12CCNC[C@@H]1SCC2: 1.3

**C7H10N2O2 (±0.5 kcal/mol)**

- CC(=O)Oc1ccc(CN)[nH]1: 0.0
- CC(=O)c1cc(CCO)[nH]n1: 7.4
- OCCc1cc([C@H]2CO2)[nH]n1: 38.8
- COCc1cc([C@H]2CO2)n[nH]1: 51.6

**C8H9ClN2O2 (±0.6 kcal/mol)**

- NC(N)(Cl)c1cccc(C(=O)O)c1: 0.0
- Nc1ccc(N[C@H](Cl)C(=O)O)cc1: 8.7
- CC(=O)[C@H]1C[C@H](Cl)Cc2onnc21: 54.3
- C[C@H](C=O)c1cc(Cl)cc(NO)n1: 59.3
- Nc1ccc([C@H](Cl)C[N+](=O)[O-])cc1: 77.4
- C[C@H](Nc1cccc(Cl)c1)[N+](=O)[O-]: 78.0
- CN(C[N+](=O)[O-])c1cccc(Cl)c1: 88.9
- CN(Cc1ccc(Cl)cc1)[N+](=O)[O-]: 97.7